## Calculated torsional profiles (isolated molecules, the rest relaxed at each angle, atoms numbered as in the SMILES, hydrogens last, ±0.4 kJ/mol)

### COc1ccc(C(C)=S)cc1

C1-O2-C3-C4 angle (degrees): torsional energy (kJ/mol)
0: 0.1
60: 13.9
120: 14.8
180: 0.0
240: 14.8
300: 13.9

### FCc1cccc2ccccc12

F1-C2-C3-C4 angle (degrees): torsional energy (kJ/mol)
0: 1.1
60: 9.9
120: 0.0
180: 20.8
240: 0.0
300: 9.9

### C/C(=C/C#N)[C@@H]1CO1

C1-C2-C6-C7 angle (degrees): torsional energy (kJ/mol)
0: 6.6
60: 1.2
120: 6.5
180: 19.9
240: 13.5
300: 20.0

### O=C1C[C@@H](c2ccc(C(F)(F)F)cc2)C(=O)O1

C7-C8-C9-F10 angle (degrees): torsional energy (kJ/mol)
0: 0.5
60: 0.1
120: 0.5
180: 0.1
240: 0.3
300: 0.1